## Bond dissociation enthalpies (computed, gas phase, 298.15 K, from a machine-learned potential, ±0.5 kcal/mol)

### CC(=O)NN1CCC(Cl)CC1=O

bond: radicals formed; bond dissociation enthalpy (kcal/mol)
C-N: C[C]=O + [NH]N1CCC(Cl)CC1=O; 76.2
N-N: CC([NH])=O + O=C1CC(Cl)CC[N]1; 82.4
C-Cl: CC(=O)NN1CC[CH]CC1=O + [Cl]; 85.0
C-C: [CH3] + O=[C]NN1CCC(Cl)CC1=O; 89.7
C-H: CC(=O)NN1[CH]CC(Cl)CC1=O + [H]; 93.8
C-H: CC(=O)NN1CCC(Cl)[CH]C1=O + [H]; 94.3
N-H: CC(=O)[N]N1CCC(Cl)CC1=O + [H]; 94.9
C-H: CC(=O)NN1CC[C](Cl)CC1=O + [H]; 97.1
C-H: [CH2]C(=O)NN1CCC(Cl)CC1=O + [H]; 98.3
C-H: CC(=O)NN1C[CH]C(Cl)CC1=O + [H]; 99.6

### N#Cc1cc(N)[nH]n1

N-H: N#Cc1cc([NH])[nH]n1 + [H]; 86.5
N-H: N#CC1=N[N]C(N)=C1 + [H]; 91.0
C-N: N#Cc1c[c][nH]n1 + [NH2]; 110.2
C-H: N#Cc1[c]c(N)[nH]n1 + [H]; 122.1
C-C: [C]#N + Nc1c[c]n[nH]1; 136.7

### O=[N+]([O-])C1CCN(C(F)(F)F)C1

C-N: O=[N+][O-] + FC(F)(F)N1C[CH]CC1; 58.4
C-H: O=[N+]([O-])C1[CH]N(C(F)(F)F)CC1 + [H]; 91.9
C-N: O=[N+]([O-])C1CC[N]C1 + F[C](F)F; 93.0
C-H: O=[N+]([O-])[C]1CCN(C(F)(F)F)C1 + [H]; 93.6
C-H: O=[N+]([O-])C1C[CH]N(C(F)(F)F)C1 + [H]; 94.9
C-H: O=[N+]([O-])C1[CH]CN(C(F)(F)F)C1 + [H]; 99.6
C-F: O=[N+]([O-])C1CCN([C](F)F)C1 + [F]; 124.9